Calculated reaction thermochemistry (gas phase, 298.15 K, ±3 kJ/mol)

reaction	heat of reaction (kJ/mol)	ΔG (kJ/mol)
C#CCC(=O)N(C)CC + ClCl (chlorine) -> C#CCC(=O)N(CC)CCl + Cl (hydrogen chloride)	-130	-127
C#CCC(=O)N(C)CC + O (water) -> C#CCC(=O)O (carboxymethylacetylene) + CCNC	31	25
C#CCC(=O)N(C)CC + C (methane) -> C#CC (propyne) + CCN(C)C(C)=O	1	-5
C#CCC(=O)N(C)CC + [H][H] (hydrogen) -> C=CCC(=O)N(C)CC	-171	-135
C#CCC(=O)N(C)CC + ClCl (chlorine) -> C#CCC(=O)N(C)CCCl + Cl (hydrogen chloride)	-121	-117
C#CCC(=O)N(C)CF + C (methane) -> C#CCC (ethylacetylene) + CN(C=O)CF	20	11
C#CCC(=O)N(C)CF + C (methane) -> C#C (acetylene) + CCC(=O)N(C)CF	21	21
C#CCC(=O)N(C)CF + ClCl (chlorine) -> C#CCC(=O)N(CF)CCl + Cl (hydrogen chloride)	-120	-117
C#CCC(=O)N(C)CF + ClCl (chlorine) -> C#CC(Cl)C(=O)N(C)CF + Cl (hydrogen chloride)	-90	-87
C#CCC(=O)N(C)CF + [H][H] (hydrogen) -> C=CCC(=O)N(C)CF	-171	-134
C#CCC(=O)N(C)CF + O (water) -> C#CCC(=O)O (carboxymethylacetylene) + CNCF	15	10
C#CCC(=O)N(C)CS + C (methane) -> C#CC (propyne) + CC(=O)N(C)CS	-1	-6
C#CCC(=O)N(C)CS + C (methane) -> C#C (acetylene) + CCC(=O)N(C)CS	20	21
C#CCC(=O)N(C)CS + O (water) -> C#CCC(=O)O (carboxymethylacetylene) + CNCS	28	21
C#CCC(=O)N(C)CS + ClCl (chlorine) -> C#CCC(=O)N(CS)CCl + Cl (hydrogen chloride)	-121	-117
C#CCC(=O)N(C)CS + [H][H] (hydrogen) -> C=CCC(=O)N(C)CS	-173	-134
C#CCC(=O)N(C)CS + ClCl (chlorine) -> C#CCC(=O)N(C)C(S)Cl + Cl (hydrogen chloride)	-111	-108